Calculated bond lengths and angles (gas phase, atoms numbered as in the SMILES, hydrogens last)

CC[C@H]1N[C@](F)(Br)N(C(F)(F)F)C[C@@]1(C)C(=O)OCOCCO

bond	length (Å)
C1-C2	1.524
C2-C3	1.521
C3-N4	1.460
N4-C5	1.399
C5-F6	1.359
C5-Br7	2.018
C5-N8	1.422
N8-C9	1.412
C9-F10	1.343
C9-F11	1.337
C9-F12	1.319
N8-C13	1.473
C13-C14	1.532
C14-C15	1.525
C14-C16	1.519
C16=O17	1.207
C16-O18	1.344
O18-C19	1.419
C19-O20	1.395
O20-C21	1.428
C21-C22	1.512
C22-O23	1.410
C14-C3	1.560

angle	value (degrees)
C1-C2-C3	112.7
C2-C3-N4	110.4
C2-C3-C14	115.4
N4-C3-C14	107.7
C3-N4-C5	113.2
N4-C5-F6	109.5
N4-C5-Br7	111.0
N4-C5-N8	108.7
F6-C5-Br7	103.7
F6-C5-N8	113.5
Br7-C5-N8	110.4
C5-N8-C9	119.1
C5-N8-C13	113.6
C9-N8-C13	113.7

CC[C@H]1N[C@@](F)(Br)N(C(F)(F)F)C[C@@]1(C)C(=O)OCOCCO

bond	length (Å)
C1-C2	1.523
C2-C3	1.524
C3-N4	1.463
N4-C5	1.413
C5-F6	1.371
C5-Br7	1.954
C5-N8	1.450
N8-C9	1.425
C9-F10	1.335
C9-F11	1.319
C9-F12	1.345
N8-C13	1.484
C13-C14	1.525
C14-C15	1.530
C14-C16	1.525
C16=O17	1.204
C16-O18	1.349
O18-C19	1.441
C19-O20	1.377
O20-C21	1.427
C21-C22	1.511
C22-O23	1.415
C14-C3	1.535

angle	value (degrees)
C1-C2-C3	111.9
C2-C3-N4	108.7
C2-C3-C14	117.1
N4-C3-C14	111.4
C3-N4-C5	116.9
N4-C5-F6	108.8
N4-C5-Br7	104.7
N4-C5-N8	114.0
F6-C5-Br7	107.6
F6-C5-N8	109.2
Br7-C5-N8	112.3
C5-N8-C9	119.1
C5-N8-C13	112.9
C9-N8-C13	108.7

C#C[C@H]1C[C@H]2C[C@@H](N(C)C)O[C@H]2[C@@H](CCS(=O)(=O)c2nnon2)O1

bond	length (Å)
C1#C2	1.204
C2-C3	1.461
C3-C4	1.523
C4-C5	1.527
C5-C6	1.534
C6-C7	1.544
C7-N8	1.424
N8-C9	1.456
N8-C10	1.455
C7-O11	1.446
O11-C12	1.413
C12-C13	1.517
C13-C14	1.517
C14-C15	1.524
C15-S16	1.765
S16=O17	1.426
S16=O18	1.425
S16-C19	1.784
C19:N20	1.381
N20:N21	1.252
N21:O22	1.401
O22:N23	1.350
C13-O24	1.420
O24-C3	1.422
C12-C5	1.531
N23:C19	1.297

angle	value (degrees)
C1-C2-C3	178.1
C2-C3-C4	111.9
C2-C3-O24	108.1
C4-C3-O24	109.3
C3-C4-C5	110.9
C4-C5-C6	112.2
C4-C5-C12	110.8
C6-C5-C12	101.5
C5-C6-C7	104.8
C6-C7-N8	115.9
C6-C7-O11	105.4
N8-C7-O11	111.9
C7-N8-C9	111.8
C7-N8-C10	114.8

C=C(C)c1cc(S(C)(=O)=O)no1

bond	length (Å)
C1=C2	1.338
C2-C3	1.499
C2-C4	1.457
C4:C5	1.361
C5:C6	1.415
C6-S7	1.766
S7-C8	1.758
S7=O9	1.430
S7=O10	1.430
C6:N11	1.306
N11:O12	1.386
O12:C4	1.351

angle	value (degrees)
C1-C2-C3	123.4
C1-C2-C4	121.0
C3-C2-C4	115.7
C2-C4-C5	131.7
C2-C4-O12	118.6
C5-C4-O12	109.8
C4-C5-C6	102.9
C5-C6-S7	126.3
C5-C6-N11	112.9
S7-C6-N11	120.8
C6-S7-C8	103.0
C6-S7-O9	107.0
C6-S7-O10	107.0
C8-S7-O9	109.3